Distorted molecules, calculated positions (Å) and forces (eV/Å, ±0.009). Atoms in the order of the SMILES, hydrogens last

C=CC[C@H]1C[C@H]1/C=C\F:

Energy above the relaxed shape: 1.087 eV

{"atoms": ["C", "C", "C", "C", "C", "C", "C", "C", "F", "H", "H", "H", "H", "H", "H", "H", "H", "H", "H", "H"],
 "positions": [[-0.314, -1.715, -2.742], [-0.02, -1.024, -1.681], [-0.095, -1.366, -0.255], [-0.942, -0.397, 0.631], [-0.602, -0.172, 1.999], [-0.429, 0.926, 0.957], [1.004, 1.32, 0.734], [1.429, 2.538, 0.459], [0.511, 3.565, 0.252], [-0.264, -1.321, -3.733], [-0.749, -2.621, -2.49], [0.424, 0.067, -1.819], [0.951, -1.361, 0.212], [-0.439, -2.371, -0.049], [-1.923, -0.405, 0.224], [0.156, -0.683, 2.41], [-1.535, -0.073, 2.589], [-1.077, 1.752, 0.966], [1.836, 0.627, 0.844], [2.465, 2.918, 0.23]],
 "forces": [[-0.402, 0.15, -0.307], [2.045, 4.72, 0.709], [1.167, 0.12, 2.358], [0.975, -2.056, -4.351], [-4.813, 1.957, 0.601], [2.958, 0.435, 0.858], [-0.048, -0.353, -0.057], [0.111, 2.041, -1.061], [0.779, -0.846, 0.297], [0.113, -0.093, -0.348], [-0.746, -1.999, -0.49], [-0.92, -2.152, 0.152], [-1.087, 0.046, -0.813], [-0.308, -0.379, -0.262], [-1.063, 0.02, 0.466], [2.744, -1.369, 1.357], [1.084, 0.016, 0.176], [-0.837, 0.73, 0.122], [-0.423, -0.217, 0.041], [-1.325, -0.771, 0.548]]}

CP(C)c1ccc([SiH3])[nH]1:

Energy above the relaxed shape: 7.335 eV

{"atoms": ["C", "P", "C", "C", "C", "C", "C", "Si", "N", "H", "H", "H", "H", "H", "H", "H", "H", "H", "H", "H", "H"],
 "positions": [[-0.801, -2.706, 0.938], [0.837, -1.622, 0.993], [1.419, -2.608, -0.512], [-0.03, -0.199, -0.012], [-0.662, 0.206, -0.985], [-0.963, 1.683, -1.114], [-0.262, 2.166, -0.066], [-0.238, 3.897, 0.569], [0.31, 0.881, 0.774], [-1.181, -2.745, -0.255], [-1.499, -2.158, 1.64], [-0.528, -3.863, 1.103], [1.796, -3.376, -0.294], [2.469, -1.772, -0.94], [0.876, -2.427, -1.673], [-0.933, -0.588, -1.92], [-1.38, 2.128, -2.001], [1.007, 3.998, 1.529], [-0.037, 4.75, -0.567], [-1.407, 4.134, 1.187], [0.721, 1.248, 1.576]],
 "forces": [[0.371, -1.039, -1.845], [-3.138, -1.678, -3.833], [-2.507, 15.941, -7.01], [6.412, -2.423, 9.775], [-6.609, -0.126, -11.993], [2.136, -3.577, 0.829], [0.718, -1.791, 2.505], [3.998, -1.362, -0.091], [-2.843, 6.298, -4.246], [0.804, 0.577, 3.394], [0.287, -1.431, -0.842], [-0.842, 2.692, 0.422], [5.221, -11.491, 2.609], [-2.468, -2.584, 1.395], [0.894, -1.118, 3.912], [0.497, 2.275, 2.7], [-0.145, 0.2, 0.261], [-1.212, 0.09, -0.714], [0.047, 0.62, -0.537], [-2.673, 0.848, 1.622], [1.052, -0.921, 1.685]]}